## Calculated conformers (gas phase, atoms numbered as in the SMILES, hydrogens last, machine-learned potential, ±0.1 kcal/mol)

### Oc1nc2ccc(Cc3ccccc3)cc2[nH]1

conformer,shape,ΔE (kcal/mol)
1,H18-O1-C2-N3 0°; C6-C7-C8-C9 118°; C7-C8-C9-C10 128°,0.00
2,H18-O1-C2-N3 0°; C6-C7-C8-C9 67°; C7-C8-C9-C10 54°,0.20
3,H18-O1-C2-N3 -1°; C6-C7-C8-C9 -65°; C7-C8-C9-C10 -64°,0.23
4,H18-O1-C2-N3 0°; C6-C7-C8-C9 -44°; C7-C8-C9-C10 -65°,0.28
5,H18-O1-C2-N3 0°; C6-C7-C8-C9 -97°; C7-C8-C9-C10 -99°,0.46

### Oc1nc2ccc(S)cc2[nH]1

conformer,shape,ΔE (kcal/mol)
1,H12-O1-C2-N3 0°; C6-C7-S8-H15 -38°,0.00
2,H12-O1-C2-N3 0°; C6-C7-S8-H15 -133°,0.19
3,H12-O1-C2-N3 178°; C6-C7-S8-H15 73°,6.72

### Sc1ccc2nc(Br)[nH]c2c1

conformer,shape,ΔE (kcal/mol)
1,H12-S1-C2-C3 -35°,0.00
2,H12-S1-C2-C3 127°,0.37

### Sc1ccc2nc(S)[nH]c2c1

conformer,shape,ΔE (kcal/mol)
1,H12-S1-C2-C3 37°; N6-C7-S8-H15 0°,0.00
2,H12-S1-C2-C3 -131°; N6-C7-S8-H15 -1°,0.28
3,H12-S1-C2-C3 35°; N6-C7-S8-H15 180°,1.50

### Sc1ccc2nc[nH]c2c1

conformer,shape,ΔE (kcal/mol)
1,H11-S1-C2-C3 -35°,0.00
2,H11-S1-C2-C3 -128°,0.38

### Sc1nc2ccc(C3CC3)cc2[nH]1

conformer,shape,ΔE (kcal/mol)
1,H14-S1-C2-N3 0°; C6-C7-C8-C9 -36°,0.00
2,H14-S1-C2-N3 -1°; C6-C7-C8-C9 144°,0.16
3,H14-S1-C2-N3 0°; C6-C7-C8-C9 56°,0.69
4,H14-S1-C2-N3 179°; C6-C7-C8-C9 -127°,2.19